# Reaction energies, calculated (isolated molecules, 298.15 K, ±0.7 kcal/mol)

reaction	reaction enthalpy (kcal/mol)
Cc1ccc([N+](=O)[O-])c(-c2ccc(C#N)cc2)c1 + O (water) -> Cc1cccc(-c2ccc(C#N)cc2)c1 + O[N+](=O)[O-] (nitric acid)	25.8
Cc1cc(-c2ccc(C#N)cc2)cc([N+](=O)[O-])c1 + O (water) -> Cc1cccc(-c2ccc(C#N)cc2)c1 + O[N+](=O)[O-] (nitric acid)	30.0
Cc1cccc(-c2ccc(C(N)=O)cc2)c1 -> Cc1cccc(-c2ccc(C#N)cc2)c1 + O (water)	17.3
N#Cc1ccc(-c2cccc(CCl)c2)cc1 + Cl (hydrogen chloride) -> Cc1cccc(-c2ccc(C#N)cc2)c1 + ClCl (chlorine)	26.9
Cc1ccc(Cl)c(-c2ccc(C#N)cc2)c1 + Cl (hydrogen chloride) -> Cc1cccc(-c2ccc(C#N)cc2)c1 + ClCl (chlorine)	27.5
C#N (hydrogen cyanide) + Cc1ccc(-c2cccc(C)c2)cc1 -> Cc1cccc(-c2ccc(C#N)cc2)c1 + C (methane)	-9.3
Cc1cccc(-c2ccc(C#N)cc2)c1Cl + Cl (hydrogen chloride) -> Cc1cccc(-c2ccc(C#N)cc2)c1 + ClCl (chlorine)	27.4
CC(=O)NC=CCc1ccncc1 -> CC(=O)NC#CCc1ccncc1 + [H][H] (hydrogen)	48.2
CC(=O)NC#CC(Cl)c1ccncc1 + Cl (hydrogen chloride) -> CC(=O)NC#CCc1ccncc1 + ClCl (chlorine)	26.1
CC(=O)NC#CCc1ccnc(Cl)c1 + Cl (hydrogen chloride) -> CC(=O)NC#CCc1ccncc1 + ClCl (chlorine)	30.8
CC(=O)NC#CCc1ccncc1Cl + Cl (hydrogen chloride) -> CC(=O)NC#CCc1ccncc1 + ClCl (chlorine)	30.1
CC(=O)NC#CCc1ccnc([N+](=O)[O-])c1 + O (water) -> CC(=O)NC#CCc1ccncc1 + O[N+](=O)[O-] (nitric acid)	28.4
O=C(CCl)NC#CCc1ccncc1 + Cl (hydrogen chloride) -> CC(=O)NC#CCc1ccncc1 + ClCl (chlorine)	25.8
CC#CNC(C)=O + Cc1ccncc1 -> CC(=O)NC#CCc1ccncc1 + C (methane)	-0.6
CC(=O)O (acetic acid) + NC#CCc1ccncc1 -> CC(=O)NC#CCc1ccncc1 + O (water)	-1.9
Nc1ccc(CC(O)(O)C2CO2)cc1[N+](=O)[O-] + O (water) -> Nc1ccc(CC(O)(O)C2CO2)cc1 + O[N+](=O)[O-] (nitric acid)	32.4
Nc1ccc(CC(O)(O)C2CO2)cc1Cl + Cl (hydrogen chloride) -> Nc1ccc(CC(O)(O)C2CO2)cc1 + ClCl (chlorine)	30.4
Nc1ccc(C(Cl)C(O)(O)C2CO2)cc1 + Cl (hydrogen chloride) -> Nc1ccc(CC(O)(O)C2CO2)cc1 + ClCl (chlorine)	28.3
Nc1ccc(C=C(O)C2CO2)cc1 + O (water) -> Nc1ccc(CC(O)(O)C2CO2)cc1	-13.5
Nc1ccc(CC(O)(O)C2CO2)c(Cl)c1 + Cl (hydrogen chloride) -> Nc1ccc(CC(O)(O)C2CO2)cc1 + ClCl (chlorine)	29.0
Nc1ccc(CC(O)(O)C2CO2)c([N+](=O)[O-])c1 + O (water) -> Nc1ccc(CC(O)(O)C2CO2)cc1 + O[N+](=O)[O-] (nitric acid)	28.2
CC1CO1 (methyloxirane) + Nc1ccc(CC(O)O)cc1 -> Nc1ccc(CC(O)(O)C2CO2)cc1 + C (methane)	-7.8
Nc1ccc(CC(O)(O)C2OC2Cl)cc1 + Cl (hydrogen chloride) -> Nc1ccc(CC(O)(O)C2CO2)cc1 + ClCl (chlorine)	30.3
NC1CC=CCC1C(F)C=O -> NC=CC(F)C=O + C=CC=C (1,3-butadiene)	35.4
NCC(O)C(F)C=O -> NC=CC(F)C=O + O (water)	5.2
C=O (formaldehyde) + CC(F)C=CN -> NC=CC(F)C=O + C (methane)	-7.9
NC=CC(F)C(=O)O + O (water) -> NC=CC(F)C=O + OO (hydrogen peroxide)	86.2
NC(Cl)CC(F)C=O -> NC=CC(F)C=O + Cl (hydrogen chloride)	14.9
NCCC(F)C=O -> NC=CC(F)C=O + [H][H] (hydrogen)	24.4
COC(O)C(F)C=CN -> NC=CC(F)C=O + CO (methanol)	13.0
NC=CC(F)C(O)O -> NC=CC(F)C=O + O (water)	8.5
CCCCNC(C)=O + O=C=O (carbon dioxide) -> CC(=O)NCCC(C)C(=O)O	4.4
CC(=O)NCCC(CCl)C(=O)O + Cl (hydrogen chloride) -> CC(=O)NCCC(C)C(=O)O + ClCl (chlorine)	27.4
CC(=O)NCC(Cl)C(C)C(=O)O + Cl (hydrogen chloride) -> CC(=O)NCCC(C)C(=O)O + ClCl (chlorine)	30.5
CNC(=O)C(C)CCNC(C)=O + O (water) -> CC(=O)NCCC(C)C(=O)O + CN (methylamine)	8.3
CC(=O)O (acetic acid) + CC(CCN)C(=O)O -> CC(=O)NCCC(C)C(=O)O + O (water)	-6.2
COC(=O)C(C)CCNC(C)=O + O (water) -> CC(=O)NCCC(C)C(=O)O + CO (methanol)	5.1
CCC(C)C(=O)O + CNC(C)=O (N-methylacetamide) -> CC(=O)NCCC(C)C(=O)O + C (methane)	-5.9
CSC1OC(=O)C(N)C1Cl + Cl (hydrogen chloride) -> CSC1CC(N)C(=O)O1 + ClCl (chlorine)	28.2
CS(=O)C1CC(N)C(=O)O1 + O (water) -> CSC1CC(N)C(=O)O1 + OO (hydrogen peroxide)	51.3
CSC1(Cl)CC(N)C(=O)O1 + Cl (hydrogen chloride) -> CSC1CC(N)C(=O)O1 + ClCl (chlorine)	29.3
CCC(OC)OCCl + Cl (hydrogen chloride) -> CCC(OC)OC + ClCl (chlorine)	32.1
CCC (propane) + COCOC -> CCC(OC)OC + C (methane)	-7.0
CCC(Cl)(OC)OC + Cl (hydrogen chloride) -> CCC(OC)OC + ClCl (chlorine)	35.1
C=CCCC(=O)NC + O (water) -> C=CCCC(=O)O + CN (methylamine)	6.2
CC(Cl)CCC(=O)O -> C=CCCC(=O)O + Cl (hydrogen chloride)	18.9
C=CCCC(=O)OC + O (water) -> C=CCCC(=O)O + CO (methanol)	4.9
C=CCCC + O=CO (formic acid) -> C=CCCC(=O)O + C (methane)	-9.9
C=CC(Cl)CC(=O)O + Cl (hydrogen chloride) -> C=CCCC(=O)O + ClCl (chlorine)	29.2
C=CCC (1-butene) + CC(=O)O (acetic acid) -> C=CCCC(=O)O + C (methane)	-2.6
CC(Br)CCC(=O)O -> C=CCCC(=O)O + Br (hydrogen bromide)	20.7
C=CCC (1-butene) + O=C=O (carbon dioxide) -> C=CCCC(=O)O	6.5
CS(=O)C(=O)C(=O)OC(F)(F)F + O (water) -> CSC(=O)C(=O)OC(F)(F)F + OO (hydrogen peroxide)	35.4
O=C(OC(F)(F)F)C(=O)SCCl + Cl (hydrogen chloride) -> CSC(=O)C(=O)OC(F)(F)F + ClCl (chlorine)	23.8
CC(=O)OC(F)(F)F + CSC=O -> CSC(=O)C(=O)OC(F)(F)F + C (methane)	2.6
CSC(=O)C(=O)O + OC(F)(F)F -> CSC(=O)C(=O)OC(F)(F)F + O (water)	10.4
CSC(C)=O + O=COC(F)(F)F -> CSC(=O)C(=O)OC(F)(F)F + C (methane)	1.3
COc1cccc(C(=O)NCCl)c1 + Br (hydrogen bromide) -> COc1cccc(C(=O)NCBr)c1 + Cl (hydrogen chloride)	-2.2
COc1cccc(C(=O)O)c1 + NCBr -> COc1cccc(C(=O)NCBr)c1 + O (water)	-1.0
COc1ccc(Cl)c(C(=O)NCBr)c1 + Cl (hydrogen chloride) -> COc1cccc(C(=O)NCBr)c1 + ClCl (chlorine)	24.5
COc1cccc(C)c1 + O=CNCBr -> COc1cccc(C(=O)NCBr)c1 + C (methane)	-10.5
COc1cccc(C(=O)NCBr)c1[N+](=O)[O-] + O (water) -> COc1cccc(C(=O)NCBr)c1 + O[N+](=O)[O-] (nitric acid)	21.5
O=C(NCBr)c1cccc(OCCl)c1 + Cl (hydrogen chloride) -> COc1cccc(C(=O)NCBr)c1 + ClCl (chlorine)	29.6
COc1cccc(C(=O)NCN)c1 + Br (hydrogen bromide) -> COc1cccc(C(=O)NCBr)c1 + N (ammonia)	-1.3
COc1cc(C(=O)NCBr)ccc1[N+](=O)[O-] + O (water) -> COc1cccc(C(=O)NCBr)c1 + O[N+](=O)[O-] (nitric acid)	23.5
O=[N+]([O-])CNCOC(F)(F)F -> O=[N+]([O-])C=NCOC(F)(F)F + [H][H] (hydrogen)	31.5
O=[N+]([O-])C=NC(Cl)OC(F)(F)F + Cl (hydrogen chloride) -> O=[N+]([O-])C=NCOC(F)(F)F + ClCl (chlorine)	24.4
NC=NCOC(F)(F)F + 2 O (water) -> O=[N+]([O-])C=NCOC(F)(F)F + 3 [H][H] (hydrogen)	121.9
ClC1(C2CCCC2Br)CC1 + Cl (hydrogen chloride) -> BrC1CCCC1C1CC1 + ClCl (chlorine)	30.3
ClC1CCCC1C1CC1 + Br (hydrogen bromide) -> BrC1CCCC1C1CC1 + Cl (hydrogen chloride)	-2.0
CC(C)C1CCCC1Br -> BrC1CCCC1C1CC1 + [H][H] (hydrogen)	37.8
C1=C(C2CC2)CCC1 + Br (hydrogen bromide) -> BrC1CCCC1C1CC1	-14.9
ClC1CC(Br)C(C2CC2)C1 + Cl (hydrogen chloride) -> BrC1CCCC1C1CC1 + ClCl (chlorine)	30.5
NC1CCCC1C1CC1 + Br (hydrogen bromide) -> BrC1CCCC1C1CC1 + N (ammonia)	-5.4
CCCC1CCCC1Br -> BrC1CCCC1C1CC1 + [H][H] (hydrogen)	36.3
C1=CC(C2CC2)CC1 + Br (hydrogen bromide) -> BrC1CCCC1C1CC1	-16.7